# Calculated reaction thermochemistry (isolated molecules, 298.15 K, ±3 kJ/mol)

reaction                                                                             ΔH (kJ/mol)  Gibbs energy of reaction (kJ/mol)
O=[N+]([O-])C1CCCCS1 + OO (hydrogen peroxide) -> O=[N+]([O-])C1CCCCS1=O + O (water)  -205         -199
O=[N+]([O-])C1CCCCS1 + 3 [H][H] (hydrogen) -> NC1CCCCS1 + 2 O (water)                -445         -432